**Conformers (calculated, gas phase, atoms numbered as in the SMILES, hydrogens last, ±0.4 kJ/mol)**

CC(=O)[C@@H]1C=CCOO1

conformer: shape, energy above the lowest (kJ/mol)
1: C1-C2-C4-C5 138°, 0.0
2: C1-C2-C4-C5 125°, 4.6
3: C1-C2-C4-C5 -47°, 16.6
4: C1-C2-C4-C5 -79°, 19.1

C#Cc1oc(C)c(NC(C)=O)c1B(O)O

1: C5-C7-N8-C9 45°; C7-N8-C9-C10 171°; C7-C12-B13-O14 -4°; C12-B13-O14-H24 -179°; C12-B13-O15-H25 0°; hydrogen bond N8-H···O14 2.20 Å, 0.0
2: C5-C7-N8-C9 45°; C7-N8-C9-C10 172°; C7-C12-B13-O14 178°; C12-B13-O14-H24 0°; C12-B13-O15-H25 -179°; hydrogen bond N8-H···O15 2.20 Å, 0.1
3: C5-C7-N8-C9 48°; C7-N8-C9-C10 167°; C7-C12-B13-O14 -4°; C12-B13-O14-H24 -179°; C12-B13-O15-H25 0°; hydrogen bond N8-H···O14 2.22 Å, 0.4
4: C5-C7-N8-C9 73°; C7-N8-C9-C10 17°; C7-C12-B13-O14 -180°; C12-B13-O14-H24 0°; C12-B13-O15-H25 -1°, 19.6
5: C5-C7-N8-C9 119°; C7-N8-C9-C10 166°; C7-C12-B13-O14 -17°; C12-B13-O14-H24 177°; C12-B13-O15-H25 179°, 38.5

CC#C[C@@](O)(CCCO)OC

1: C3-C4-O5-H15 170°; C3-C4-C6-C7 173°; C4-C6-C7-C8 81°; C6-C7-C8-O9 -76°; C7-C8-O9-H22 174°; hydrogen bond O5-H···O9 1.78 Å, 0.0
2: C3-C4-O5-H15 -25°; C3-C4-C6-C7 53°; C4-C6-C7-C8 75°; C6-C7-C8-O9 -79°; C7-C8-O9-H22 58°; hydrogen bond O9-H···O10 1.86 Å, 3.1
3: C3-C4-O5-H15 -179°; C3-C4-C6-C7 -51°; C4-C6-C7-C8 -68°; C6-C7-C8-O9 82°; C7-C8-O9-H22 -63°; hydrogen bond O9-H···O5 1.93 Å, 3.2
4: C3-C4-O5-H15 -27°; C3-C4-C6-C7 -170°; C4-C6-C7-C8 -81°; C6-C7-C8-O9 79°; C7-C8-O9-H22 -53°; hydrogen bond O9-H···O10 1.85 Å, 5.6
5: C3-C4-O5-H15 -177°; C3-C4-C6-C7 -161°; C4-C6-C7-C8 -58°; C6-C7-C8-O9 72°; C7-C8-O9-H22 -83°; hydrogen bond O5-H···O9 2.03 Å; hydrogen bond O9-H···O10 1.88 Å, 7.7

NS(=O)(=O)CCc1cccnc1

1: H13-N1-S2-O3 -9°; N1-S2-C5-C6 -78°; S2-C5-C6-C7 65°; C5-C6-C7-C8 74°, 0.0
2: H13-N1-S2-O3 126°; N1-S2-C5-C6 64°; S2-C5-C6-C7 179°; C5-C6-C7-C8 -89°, 0.0
3: H13-N1-S2-O3 -5°; N1-S2-C5-C6 -180°; S2-C5-C6-C7 -179°; C5-C6-C7-C8 89°, 0.6
4: H13-N1-S2-O3 -131°; N1-S2-C5-C6 64°; S2-C5-C6-C7 -180°; C5-C6-C7-C8 86°, 0.8
5: H13-N1-S2-O3 -5°; N1-S2-C5-C6 -174°; S2-C5-C6-C7 -76°; C5-C6-C7-C8 96°, 4.7

O=C(Nc1ncccn1)[C@@]12CCN[C@@H]1SNC2

1: O1-C2-N3-C4 -2°; C2-N3-C4-N5 -2°; O1-C2-C10-C11 114°; hydrogen bond N3-H···N13 2.20 Å, 0.0
2: O1-C2-N3-C4 1°; C2-N3-C4-N5 174°; O1-C2-C10-C11 125°, 6.3
3: O1-C2-N3-C4 0°; C2-N3-C4-N5 171°; O1-C2-C10-C11 11°, 6.8
4: O1-C2-N3-C4 177°; C2-N3-C4-N5 -177°; O1-C2-C10-C11 122°, 15.6
5: O1-C2-N3-C4 -1°; C2-N3-C4-N5 5°; O1-C2-C10-C11 -135°, 16.4

COC(=O)c1cccc(C(=O)N/C=C/c2csnn2)n1

1: C1-O2-C3-O4 0°; O2-C3-C5-C6 -180°; C8-C9-C10-O11 0°; C9-C10-N12-C13 -180°; C10-N12-C13-C14 0°; hydrogen bond N12-H···N20 2.12 Å, 0.0
2: C1-O2-C3-O4 0°; O2-C3-C5-C6 180°; C8-C9-C10-O11 0°; C9-C10-N12-C13 -180°; C10-N12-C13-C14 -180°, 1.0
3: C1-O2-C3-O4 0°; O2-C3-C5-C6 0°; C8-C9-C10-O11 0°; C9-C10-N12-C13 -180°; C10-N12-C13-C14 -180°, 3.1
4: C1-O2-C3-O4 0°; O2-C3-C5-C6 0°; C8-C9-C10-O11 0°; C9-C10-N12-C13 180°; C10-N12-C13-C14 0°; hydrogen bond N12-H···N20 2.12 Å, 3.7
5: C1-O2-C3-O4 0°; O2-C3-C5-C6 -2°; C8-C9-C10-O11 0°; C9-C10-N12-C13 -180°; C10-N12-C13-C14 -180°, 4.8